# Calculated acidities (gas phase, 298.15 K, machine-learned potential, ±2 kJ/mol)

## C#CCCC(O)CC(=O)O

| ion formed | atom | deprotonation enthalpy (kJ/mol) |
| --- | --- | --- |
| C#CCCC(O)CC(=O)[O-] | O | 1391.9 |
| C#CCCC(O)[CH-]C(=O)O | C | 1496.1 |
| [C-]#CCCC(O)CC(=O)O | C | 1509.8 |

## COCC(O)C=CC=O

| ion formed | atom | deprotonation enthalpy (kJ/mol) |
| --- | --- | --- |
| COCC([O-])C=CC=O | O | 1501.6 |

## C=C(OC(F)(F)F)c1nc(S(=O)(=O)Nc2ccccc2)co1

| ion formed | atom | deprotonation enthalpy (kJ/mol) |
| --- | --- | --- |
| C=C(OC(F)(F)F)c1nc(S(=O)(=O)[N-]c2ccccc2)co1 | N | 1381.8 |

## NC(=O)CCCCCC(=O)O

| ion formed | atom | deprotonation enthalpy (kJ/mol) |
| --- | --- | --- |
| NC(=O)CCCCCC(=O)[O-] | O | 1381.6 |
| [NH-]C(=O)CCCCCC(=O)O | N | 1417.7 |
| NC(=O)CCCC[CH-]C(=O)O | C | 1496.4 |

## CCC(C)C(=O)NCCN

| ion formed | atom | deprotonation enthalpy (kJ/mol) |
| --- | --- | --- |
| CCC(C)C(=O)[N-]CCN | N | 1489.2 |
| CC[C-](C)C(=O)NCCN | C | 1567.6 |
| CCC(C)C(=O)NCC[NH-] | N | 1591.7 |